Calculated bonds broken and formed (gas phase, 298.15 K, bond dissociation enthalpies in kJ/mol, ±1.8 kJ/mol)

NC1C2CC12 + ClCl → NC1(Cl)C2CC21 + Cl
Broken: C-H in NC1C2CC12 402, Cl-Cl in ClCl 242
Formed: C-Cl in NC1(Cl)C2CC21 358, H-Cl in Cl 431
ΔH = 644 - 789 = -145 kJ/mol